## Electron affinities of radicals, computed (isolated molecules, 298.15 K, machine-learned potential, ±3 kJ/mol)

radical	anion	electron affinity (kJ/mol)
COc1ccc([C]2C(=O)NC(=O)C2B(O)O)cc1	COc1ccc([C-]2C(=O)NC(=O)C2B(O)O)cc1	229
O=C([CH]c1ccccc1)C(=O)CCCO	O=C([CH-]c1ccccc1)C(=O)CCCO	247
O=C([CH]CCO)C(=O)Cc1ccccc1	O=C([CH-]CCO)C(=O)Cc1ccccc1	277
COc1ccc(C2[C](B(O)O)C(=O)NC2=O)cc1	COc1ccc(C2C(=O)NC(=O)[C-]2B(O)O)cc1	282
COc1ccc(C2C(=O)NC(=O)C2B([O])O)cc1	COc1ccc(C2C(=O)NC(=O)C2B([O-])O)cc1	363